## Enthalpies of isomers of C9H12ClN3O3, calculated (isolated molecules, 298.15 K, ±0.7 kcal/mol)

| isomer | ΔH relative to the lowest isomer listed (kcal/mol) |
| --- | --- |
| COCC(C)(C)c1nncc([N+](=O)[O-])c1Cl | 120.5 |
| CC[C@@H](O)c1nncc(NOC(C)=O)c1Cl | 61.8 |
| COc1cc(O[C@@H](C)[C@H](Cl)C(N)=O)ncn1 | 0.0 |